**Computed geometry (isolated molecules, Å, at the energy minimum)**

19
C6H10O3
H -0.787 -0.021 2.245
C -0.321 0.022 1.252
H 0.796 -1.098 -1.117
C -1.291 -0.555 -1.040
O 1.901 -0.888 1.335
H 0.963 1.575 2.016
C 0.352 1.392 1.131
C -1.421 -0.200 0.243
C 0.707 -1.082 1.284
H 1.923 0.956 0.115
O 0.354 0.332 -2.549
H -2.194 -0.597 -1.637
H 0.305 -2.109 1.278
O 1.145 1.502 -0.039
H -2.421 0.009 0.604
H -0.155 -1.616 -2.500
C -0.014 -0.805 -1.788
H -0.408 2.167 1.068
H 0.569 1.015 -1.901
SMILES: O=C[C@H](/C=C\CO)CO

25
C8H13N3O
C 2.500 -2.654 -0.055
H -1.678 1.534 -2.514
H 2.349 -3.467 -0.765
C -0.506 0.249 -0.341
H -0.173 -0.186 2.989
C 1.383 -1.650 -0.175
N -1.488 1.243 -0.415
O 2.567 -3.205 1.239
H -0.449 3.021 -0.911
H -1.346 0.865 2.158
H -2.674 0.251 -1.823
C 0.110 -0.068 0.897
C 0.706 -1.396 -1.352
H -3.089 1.948 -1.514
C -0.306 0.547 2.198
H 0.907 -1.966 -2.250
N 1.056 -0.997 0.946
N -0.226 -0.443 -1.440
H 2.226 -2.522 1.829
H -1.899 3.224 0.091
C -1.033 2.589 -0.089
H -0.418 2.588 0.804
H 0.308 1.414 2.445
H 3.445 -2.161 -0.310
C -2.270 1.242 -1.641
SMILES: Cc1nc(CO)cnc1N(C)C